## Calculated conformers (gas phase, atoms numbered as in the SMILES, hydrogens last, machine-learned potential, ±0.1 kcal/mol)

### C/N=C(\C)[C@@H]1CO1

conformer  shape              relative energy (kcal/mol)
1          N2-C3-C5-C6 -142°  0.00
2          N2-C3-C5-C6 -30°   2.66

### CC(=O)NC[C@@H](CCl)OC(C)=O

conformer  shape                                                                                                                        relative energy (kcal/mol)
1          C1-C2-N4-C5 -177°; C2-N4-C5-C6 -93°; N4-C5-C6-C7 -53°; C5-C6-C7-Cl8 -58°; C5-C6-O9-C10 75°                                   0.00
2          C1-C2-N4-C5 177°; C2-N4-C5-C6 -78°; N4-C5-C6-C7 172°; C5-C6-C7-Cl8 60°; C5-C6-O9-C10 161°                                    0.84
3          C1-C2-N4-C5 -170°; C2-N4-C5-C6 87°; N4-C5-C6-C7 168°; C5-C6-C7-Cl8 -70°; C5-C6-O9-C10 91°                                    0.92
4          C1-C2-N4-C5 -174°; C2-N4-C5-C6 -98°; N4-C5-C6-C7 72°; C5-C6-C7-Cl8 -173°; C5-C6-O9-C10 84°                                   1.09
5          C1-C2-N4-C5 179°; C2-N4-C5-C6 173°; N4-C5-C6-C7 177°; C5-C6-C7-Cl8 -174°; C5-C6-O9-C10 96°; hydrogen bond N4-H···O12 2.11 Å  1.24

### CN(CCO)c1c(Cl)noc1OC(F)(F)F

conformer  shape                                                                                         relative energy (kcal/mol)
1          C1-N2-C3-C4 159°; N2-C3-C4-O5 -58°; C3-C4-O5-H24 46°; C1-N2-C6-C7 66°; O10-C11-O12-C13 -91°   0.00
2          C1-N2-C3-C4 74°; N2-C3-C4-O5 55°; C3-C4-O5-H24 -39°; C1-N2-C6-C7 -77°; O10-C11-O12-C13 -62°   0.37
3          C1-N2-C3-C4 -81°; N2-C3-C4-O5 -56°; C3-C4-O5-H24 44°; C1-N2-C6-C7 -69°; O10-C11-O12-C13 93°   0.47
4          C1-N2-C3-C4 -155°; N2-C3-C4-O5 63°; C3-C4-O5-H24 -55°; C1-N2-C6-C7 135°; O10-C11-O12-C13 88°  0.90

### COc1ccc(C[C@@H](C)OC(C)=O)cc1

conformer  shape                                                                                          relative energy (kcal/mol)
1          C1-O2-C3-C4 0°; C5-C6-C7-C8 75°; C6-C7-C8-C9 71°; C7-C8-O10-C11 81°; C8-O10-C11-C12 -179°      0.00
2          C1-O2-C3-C4 -1°; C5-C6-C7-C8 -104°; C6-C7-C8-C9 70°; C7-C8-O10-C11 81°; C8-O10-C11-C12 -179°   0.01
3          C1-O2-C3-C4 180°; C5-C6-C7-C8 92°; C6-C7-C8-C9 177°; C7-C8-O10-C11 152°; C8-O10-C11-C12 -178°  0.35
4          C1-O2-C3-C4 1°; C5-C6-C7-C8 -88°; C6-C7-C8-C9 -62°; C7-C8-O10-C11 77°; C8-O10-C11-C12 -179°    0.77

### C=C(C)[C@@H](O)[C@@H](O)Cc1ccc(Cl)cc1

conformer  shape                                                                                                                      relative energy (kcal/mol)
1          C1-C2-C4-O5 119°; C2-C4-O5-H22 -53°; C2-C4-C6-O7 -68°; C4-C6-O7-H24 -47°; C4-C6-C8-C9 65°; hydrogen bond O7-H···O5 2.19 Å  0.00
2          C1-C2-C4-O5 109°; C2-C4-O5-H22 -48°; C2-C4-C6-O7 54°; C4-C6-O7-H24 63°; C4-C6-C8-C9 -62°                                   0.42
3          C1-C2-C4-O5 -3°; C2-C4-O5-H22 -65°; C2-C4-C6-O7 177°; C4-C6-O7-H24 46°; C4-C6-C8-C9 86°; hydrogen bond O7-H···O5 2.16 Å    0.91
4          C1-C2-C4-O5 130°; C2-C4-O5-H22 -60°; C2-C4-C6-O7 58°; C4-C6-O7-H24 -49°; C4-C6-C8-C9 172°                                  1.04
5          C1-C2-C4-O5 -29°; C2-C4-O5-H22 -40°; C2-C4-C6-O7 58°; C4-C6-O7-H24 177°; C4-C6-C8-C9 180°                                  1.10

### C=Cc1cc(CN)no1

conformer  shape                                                  relative energy (kcal/mol)
1          C1-C2-C3-C4 -179°; C4-C5-C6-N7 47°; C5-C6-N7-H16 68°   0.00
2          C1-C2-C3-C4 -179°; C4-C5-C6-N7 70°; C5-C6-N7-H16 -60°  0.37
3          C1-C2-C3-C4 -2°; C4-C5-C6-N7 -49°; C5-C6-N7-H16 174°   0.82
4          C1-C2-C3-C4 5°; C4-C5-C6-N7 71°; C5-C6-N7-H16 -59°     1.21